Geometry and vibrations of CC(C)(C)[C@@H](N)/C=C/[C@H]1[C@H](C(=O)O)CN[C@]2(CO)CC[C@@H](F)S[C@@H]12, C17H29FN2O3S (calculated, isolated molecules, Å, at the energy minimum):

53
C17H29FN2O3S
C 1.4466 -2.7118 0.1608
H 2.7110 4.5618 -0.6648
C 1.7009 4.9704 -0.7424
H 2.0445 -2.4498 1.0294
C -0.1654 1.7548 0.2737
H -0.9620 4.8851 0.1107
C 0.6650 3.8546 -0.8808
C -0.7465 -1.7308 1.0609
C 0.8584 2.8470 0.2793
C -0.1676 -2.5212 3.5712
H -0.8030 5.2537 -1.6137
H 0.7900 2.8381 2.3173
H 1.8434 2.3829 0.1240
C -0.7362 4.4615 -0.8666
H -1.4951 3.7161 -1.1063
C -1.0499 -1.2068 -1.3904
H -1.1855 2.0462 0.5040
H -1.2290 -2.7195 3.7390
H 0.4170 -4.5560 3.6508
N -0.6906 -3.5025 -0.6633
S 0.0021 -1.0242 2.5582
C 0.5237 -3.7152 2.9627
O -1.6000 -0.5098 -3.5788
H 0.1732 2.3323 -2.3536
H -1.1377 -4.3418 1.7586
H 1.5589 4.1352 1.7155
H -2.6104 -2.5526 -0.8094
C 0.8981 3.1331 -2.2062
H -1.1554 -4.3726 -0.4411
H 1.1398 0.1876 -0.1778
O 2.0217 -3.8622 -0.4185
N 0.7634 3.5266 1.5758
C -1.9050 -0.3338 -2.2769
H 1.4914 -1.8722 -0.5369
C -0.0828 -4.0842 1.6136
H 1.5058 5.5914 0.1316
H 1.8989 2.6981 -2.2480
F 0.3965 -2.2282 4.7959
H 0.8013 3.8345 -3.0357
H -1.7487 -2.0669 1.3458
H -1.8243 -2.9909 -2.3301
C -1.6436 -2.6104 -1.3253
H -2.2061 0.0510 -4.0795
H 1.6694 5.6195 -1.6182
H 1.5869 -3.4953 2.8740
C -0.9327 -0.6020 0.0170
H 1.3832 -4.1433 -1.0860
H 0.4201 -4.9686 1.2217
C 0.1144 0.4729 0.0389
O -2.7756 0.4103 -1.9098
H -1.8875 -0.1250 0.2428
H -0.0700 -1.2857 -1.8637
C -0.0154 -2.9813 0.5509

Frequencies (harmonic, cm-1): 11, 26, 28, 33, 51, 66, 76, 81, 110, 129, 131, 170, 187, 204, 220, 227, 248, 255, 261, 262, 270, 274, 304, 313, 314, 318, 333, 362, 366, 377, 384, 399, 410, 439, 443, 472, 493, 519, 550, 563, 571, 581, 583, 610, 646, 688, 710, 742, 754, 762, 785, 841, 855, 864, 885, 905, 917, 937, 952, 954, 962, 975, 983, 997, 1001, 1023, 1035, 1039, 1066, 1070, 1082, 1088, 1092, 1102, 1120, 1133, 1153, 1155, 1167, 1179, 1193, 1198, 1208, 1234, 1245, 1246, 1256, 1267, 1271, 1276, 1293, 1304, 1310, 1319, 1333, 1339, 1350, 1357, 1364, 1369, 1377, 1395, 1395, 1396, 1399, 1403, 1420, 1428, 1432, 1434, 1486, 1487, 1494, 1494, 1497, 1500, 1508, 1517, 1527, 1529, 1530, 1659, 1719, 1814, 2951, 2980, 3006, 3012, 3020, 3024, 3032, 3041, 3042, 3051, 3065, 3076, 3087, 3092, 3093, 3097, 3100, 3107, 3109, 3110, 3124, 3132, 3138, 3151, 3500, 3531, 3586, 3740, 3766
Zero-point energy: 1202.1 kJ/mol
Entropy at 298.15 K (vibrations below 60 cm^-1 counted as 60): 703.7 J/(mol K)
Rotational constants (GHz): 0.287, 0.147, 0.114